Conformers of COC(=O)c1ccccc1[C@H](O)[C@@H]1CN[C@@H](/C=N/O)NC1 (calculated, gas phase, atoms numbered as in the SMILES, hydrogens last, machine-learned potential, ±0.1 kcal/mol)

conformer	shape	relative energy (kcal/mol)
1	C1-O2-C3-O4 -1°; O2-C3-C5-C6 -27°; C9-C10-C11-O12 -116°; C10-C11-O12-H30 -62°; C10-C11-C13-C14 -55°; C11 on C13 equatorial; C17 on C16 equatorial; hydrogen bond O12-H···O4 1.83 Å	0.00
2	C1-O2-C3-O4 0°; O2-C3-C5-C6 -31°; C9-C10-C11-O12 -129°; C10-C11-O12-H30 -49°; C10-C11-C13-C14 -168°; C11 on C13 equatorial; C17 on C16 equatorial; hydrogen bond O12-H···O4 1.74 Å	2.74
3	C1-O2-C3-O4 -5°; O2-C3-C5-C6 143°; C9-C10-C11-O12 -110°; C10-C11-O12-H30 -59°; C10-C11-C13-C14 -57°; C11 on C13 equatorial; C17 on C16 equatorial	3.38